**Enthalpies of homolysis (computed, isolated molecules, 298.15 K, from a machine-learned potential, ±3 kJ/mol)**

COC(=O)c1cccc2ccc(O)cc12

{"bond": "C-O", "radicals_formed": "methyl radical, [CH3] + [O]C(=O)c1cccc2ccc(O)cc12", "enthalpy_of_homolysis_kj_per_mol": 362}
{"bond": "C-O", "radicals_formed": "methoxy radical, C[O] + O=[C]c1cccc2ccc(O)cc12", "enthalpy_of_homolysis_kj_per_mol": 411}
{"bond": "C-C", "radicals_formed": "CO[C]=O + Oc1ccc2ccc[c]c2c1", "enthalpy_of_homolysis_kj_per_mol": 446}
{"bond": "C-O", "radicals_formed": "COC(=O)c1cccc2cc[c]cc12 + hydroxyl radical, [OH]", "enthalpy_of_homolysis_kj_per_mol": 472}
{"bond": "C-H", "radicals_formed": "[CH2]OC(=O)c1cccc2ccc(O)cc12 + hydrogen atom, [H]", "enthalpy_of_homolysis_kj_per_mol": 414}
{"bond": "C-H", "radicals_formed": "COC(=O)c1[c]ccc2ccc(O)cc12 + hydrogen atom, [H]", "enthalpy_of_homolysis_kj_per_mol": 472}
{"bond": "C-H", "radicals_formed": "COC(=O)c1c[c]cc2ccc(O)cc12 + hydrogen atom, [H]", "enthalpy_of_homolysis_kj_per_mol": 475}
{"bond": "C-H", "radicals_formed": "COC(=O)c1cc[c]c2ccc(O)cc12 + hydrogen atom, [H]", "enthalpy_of_homolysis_kj_per_mol": 473}
{"bond": "C-H", "radicals_formed": "COC(=O)c1cccc2[c]cc(O)cc12 + hydrogen atom, [H]", "enthalpy_of_homolysis_kj_per_mol": 474}
{"bond": "C-H", "radicals_formed": "COC(=O)c1cccc2c[c]c(O)cc12 + hydrogen atom, [H]", "enthalpy_of_homolysis_kj_per_mol": 480}
{"bond": "O-H", "radicals_formed": "COC(=O)c1cccc2ccc([O])cc12 + hydrogen atom, [H]", "enthalpy_of_homolysis_kj_per_mol": 366}
{"bond": "C-H", "radicals_formed": "COC(=O)c1cccc2ccc(O)[c]c12 + hydrogen atom, [H]", "enthalpy_of_homolysis_kj_per_mol": 472}

COC(=O)c1cccc2ccc(OC(C)=O)cc12

{"bond": "C-O", "radicals_formed": "methyl radical, [CH3] + CC(=O)Oc1ccc2cccc(C([O])=O)c2c1", "enthalpy_of_homolysis_kj_per_mol": 362}
{"bond": "C-O", "radicals_formed": "methoxy radical, C[O] + CC(=O)Oc1ccc2cccc([C]=O)c2c1", "enthalpy_of_homolysis_kj_per_mol": 412}
{"bond": "C-C", "radicals_formed": "CO[C]=O + CC(=O)Oc1ccc2ccc[c]c2c1", "enthalpy_of_homolysis_kj_per_mol": 443}
{"bond": "C-O", "radicals_formed": "COC(=O)c1cccc2cc[c]cc12 + CC([O])=O", "enthalpy_of_homolysis_kj_per_mol": 420}
{"bond": "C-O", "radicals_formed": "COC(=O)c1cccc2ccc([O])cc12 + acetyl radical, C[C]=O", "enthalpy_of_homolysis_kj_per_mol": 314}
{"bond": "C-C", "radicals_formed": "COC(=O)c1cccc2ccc(O[C]=O)cc12 + methyl radical, [CH3]", "enthalpy_of_homolysis_kj_per_mol": 389}
{"bond": "C-H", "radicals_formed": "[CH2]OC(=O)c1cccc2ccc(OC(C)=O)cc12 + hydrogen atom, [H]", "enthalpy_of_homolysis_kj_per_mol": 415}
{"bond": "C-H", "radicals_formed": "COC(=O)c1[c]ccc2ccc(OC(C)=O)cc12 + hydrogen atom, [H]", "enthalpy_of_homolysis_kj_per_mol": 473}
{"bond": "C-H", "radicals_formed": "COC(=O)c1c[c]cc2ccc(OC(C)=O)cc12 + hydrogen atom, [H]", "enthalpy_of_homolysis_kj_per_mol": 474}
{"bond": "C-H", "radicals_formed": "COC(=O)c1cc[c]c2ccc(OC(C)=O)cc12 + hydrogen atom, [H]", "enthalpy_of_homolysis_kj_per_mol": 473}
{"bond": "C-H", "radicals_formed": "COC(=O)c1cccc2[c]cc(OC(C)=O)cc12 + hydrogen atom, [H]", "enthalpy_of_homolysis_kj_per_mol": 474}
{"bond": "C-H", "radicals_formed": "COC(=O)c1cccc2c[c]c(OC(C)=O)cc12 + hydrogen atom, [H]", "enthalpy_of_homolysis_kj_per_mol": 477}
{"bond": "C-H", "radicals_formed": "[CH2]C(=O)Oc1ccc2cccc(C(=O)OC)c2c1 + hydrogen atom, [H]", "enthalpy_of_homolysis_kj_per_mol": 412}
{"bond": "C-H", "radicals_formed": "COC(=O)c1cccc2ccc(OC(C)=O)[c]c12 + hydrogen atom, [H]", "enthalpy_of_homolysis_kj_per_mol": 478}